Tautomers, computed (gas phase, 298.15 K, ±1.4 to 4 kJ/mol):

{"tautomer_a": "CC(C)(C)C=CN", "tautomer_b": "CC(C)(C)CC=N", "delta_h_a_to_b_kj_per_mol": -9, "delta_g_a_to_b_kj_per_mol": -10}
{"tautomer_a": "CN(CP(C)C)C(O)=CCc1ccccc1", "tautomer_b": "CN(CP(C)C)C(=O)CCc1ccccc1", "delta_h_a_to_b_kj_per_mol": -99, "delta_g_a_to_b_kj_per_mol": -102}
{"tautomer_a": "NC=C(O)CC=CCc1ccccc1", "tautomer_b": "NCC(=O)C=CCCc1ccccc1", "delta_h_a_to_b_kj_per_mol": -36, "delta_g_a_to_b_kj_per_mol": -39}
{"tautomer_a": "NC=C(O)C=CCCc1ccccc1", "tautomer_b": "NCC(=O)C=CCCc1ccccc1", "delta_h_a_to_b_kj_per_mol": -23, "delta_g_a_to_b_kj_per_mol": -26}
{"tautomer_a": "NCC(O)=CC=CCc1ccccc1", "tautomer_b": "NCC(=O)C=CCCc1ccccc1", "delta_h_a_to_b_kj_per_mol": -31, "delta_g_a_to_b_kj_per_mol": -35}
{"tautomer_a": "NCC(=O)CC=CCc1ccccc1", "tautomer_b": "NCC(=O)C=CCCc1ccccc1", "delta_h_a_to_b_kj_per_mol": -9, "delta_g_a_to_b_kj_per_mol": -8}
{"tautomer_a": "C=C(O)Oc1cc(C(N)=O)on1", "tautomer_b": "CC(=O)Oc1cc(C(N)=O)on1", "delta_h_a_to_b_kj_per_mol": -96, "delta_g_a_to_b_kj_per_mol": -100}
{"tautomer_a": "C=C(O)Oc1cc(C(=N)O)on1", "tautomer_b": "CC(=O)Oc1cc(C(N)=O)on1", "delta_h_a_to_b_kj_per_mol": -146, "delta_g_a_to_b_kj_per_mol": -152}
{"tautomer_a": "CC(=O)Oc1cc(C(=N)O)on1", "tautomer_b": "CC(=O)Oc1cc(C(N)=O)on1", "delta_h_a_to_b_kj_per_mol": -50, "delta_g_a_to_b_kj_per_mol": -52}
{"tautomer_a": "CN=C1C=CC=CC1=CN=c1nc(CO)cc(C=O)[nH]1", "tautomer_b": "CNc1ccccc1C=Nc1nc(C=O)cc(CO)n1", "delta_h_a_to_b_kj_per_mol": -147, "delta_g_a_to_b_kj_per_mol": -144}
{"tautomer_a": "CN=C1C=CCC=C1C=Nc1nc(C=O)cc(CO)n1", "tautomer_b": "CNc1ccccc1C=Nc1nc(C=O)cc(CO)n1", "delta_h_a_to_b_kj_per_mol": -131, "delta_g_a_to_b_kj_per_mol": -126}
{"tautomer_a": "CN=C1C=CC=CC1=CNc1nc(C=O)cc(CO)n1", "tautomer_b": "CNc1ccccc1C=Nc1nc(C=O)cc(CO)n1", "delta_h_a_to_b_kj_per_mol": -45, "delta_g_a_to_b_kj_per_mol": -45}
{"tautomer_a": "CN=C1CC=CC=C1C=Nc1nc(C=O)cc(CO)n1", "tautomer_b": "CNc1ccccc1C=Nc1nc(C=O)cc(CO)n1", "delta_h_a_to_b_kj_per_mol": -131, "delta_g_a_to_b_kj_per_mol": -128}
{"tautomer_a": "OCC1CN=C(O)C1", "tautomer_b": "O=C1CC(CO)CN1", "delta_h_a_to_b_kj_per_mol": -48, "delta_g_a_to_b_kj_per_mol": -49}
{"tautomer_a": "OCC1C=C(O)NC1", "tautomer_b": "O=C1CC(CO)CN1", "delta_h_a_to_b_kj_per_mol": -107, "delta_g_a_to_b_kj_per_mol": -108}
{"tautomer_a": "CC(O)=CN(C)C(=O)CCl", "tautomer_b": "CC(=O)CN(C)C(=O)CCl", "delta_h_a_to_b_kj_per_mol": -29, "delta_g_a_to_b_kj_per_mol": -33}
{"tautomer_a": "C=C(O)CN(C)C(=O)CCl", "tautomer_b": "CC(=O)CN(C)C(=O)CCl", "delta_h_a_to_b_kj_per_mol": -40, "delta_g_a_to_b_kj_per_mol": -45}
{"tautomer_a": "C=C(O)CN(C)C(O)=CCl", "tautomer_b": "CC(=O)CN(C)C(=O)CCl", "delta_h_a_to_b_kj_per_mol": -133, "delta_g_a_to_b_kj_per_mol": -137}
{"tautomer_a": "CC(=O)CN(C)C(O)=CCl", "tautomer_b": "CC(=O)CN(C)C(=O)CCl", "delta_h_a_to_b_kj_per_mol": -86, "delta_g_a_to_b_kj_per_mol": -87}
{"tautomer_a": "C=C(O)Oc1nccc(C(F)(F)F)n1", "tautomer_b": "CC(=O)Oc1nccc(C(F)(F)F)n1", "delta_h_a_to_b_kj_per_mol": -89, "delta_g_a_to_b_kj_per_mol": -94}
{"tautomer_a": "C=C(O)CC=CC(O)=CC=O", "tautomer_b": "CC(=O)CC=CC(=O)CC=O", "delta_h_a_to_b_kj_per_mol": -30, "delta_g_a_to_b_kj_per_mol": -43}
{"tautomer_a": "CC(O)=CC=CC(O)=CC=O", "tautomer_b": "CC(=O)CC=CC(=O)CC=O", "delta_h_a_to_b_kj_per_mol": 7, "delta_g_a_to_b_kj_per_mol": -2}
{"tautomer_a": "C=C(O)C=CC=C(O)C=CO", "tautomer_b": "CC(=O)CC=CC(=O)CC=O", "delta_h_a_to_b_kj_per_mol": -78, "delta_g_a_to_b_kj_per_mol": -83}
{"tautomer_a": "C=C(O)CC=CC(=O)CC=O", "tautomer_b": "CC(=O)CC=CC(=O)CC=O", "delta_h_a_to_b_kj_per_mol": -47, "delta_g_a_to_b_kj_per_mol": -55}
{"tautomer_a": "OC(C=CC(O)Cl)=CF", "tautomer_b": "O=C(C=CC(O)Cl)CF", "delta_h_a_to_b_kj_per_mol": -25, "delta_g_a_to_b_kj_per_mol": -27}
{"tautomer_a": "CC(O)=NC1CCN(S(C)(=O)=O)C(=O)C1", "tautomer_b": "CC(=O)NC1CCN(S(C)(=O)=O)C(=O)C1", "delta_h_a_to_b_kj_per_mol": -58, "delta_g_a_to_b_kj_per_mol": -61}
{"tautomer_a": "C=C(O)NC1CCN(S(C)(=O)=O)C(=O)C1", "tautomer_b": "CC(=O)NC1CCN(S(C)(=O)=O)C(=O)C1", "delta_h_a_to_b_kj_per_mol": -105, "delta_g_a_to_b_kj_per_mol": -108}
{"tautomer_a": "CC(O)=NC1C=C(O)N(S(C)(=O)=O)CC1", "tautomer_b": "CC(=O)NC1CCN(S(C)(=O)=O)C(=O)C1", "delta_h_a_to_b_kj_per_mol": -122, "delta_g_a_to_b_kj_per_mol": -126}
{"tautomer_a": "CC(=O)NC1C=C(O)N(S(C)(=O)=O)CC1", "tautomer_b": "CC(=O)NC1CCN(S(C)(=O)=O)C(=O)C1", "delta_h_a_to_b_kj_per_mol": -62, "delta_g_a_to_b_kj_per_mol": -63}
{"tautomer_a": "N=C(O)CC(=O)C1=CC=CC(=S)C1", "tautomer_b": "NC(=O)CC(=O)c1cccc(S)c1", "delta_h_a_to_b_kj_per_mol": -157, "delta_g_a_to_b_kj_per_mol": -157}
{"tautomer_a": "NC(=O)C=C(O)C1=CC=CC(=S)C1", "tautomer_b": "NC(=O)CC(=O)c1cccc(S)c1", "delta_h_a_to_b_kj_per_mol": -91, "delta_g_a_to_b_kj_per_mol": -91}
{"tautomer_a": "NC(=O)C=C(O)c1cccc(S)c1", "tautomer_b": "NC(=O)CC(=O)c1cccc(S)c1", "delta_h_a_to_b_kj_per_mol": 3, "delta_g_a_to_b_kj_per_mol": 6}
{"tautomer_a": "N=C(O)CC(=O)c1cccc(S)c1", "tautomer_b": "NC(=O)CC(=O)c1cccc(S)c1", "delta_h_a_to_b_kj_per_mol": -56, "delta_g_a_to_b_kj_per_mol": -57}